Reaction energies, calculated (isolated molecules, 298.15 K, machine-learned potential, ±4 kJ/mol):

| reaction | type | ΔH (kJ/mol) |
| --- | --- | --- |
| CS(=O)(=O)c1cccc(NC(=O)CBr)c1 + O[N+](=O)[O-] -> CS(=O)(=O)c1cc(NC(=O)CBr)ccc1[N+](=O)[O-] + O | nitration of the aromatic ring with nitric acid | -96.0 |
| CS(=O)(=O)c1cccc(NC(=O)CBr)c1 + O[N+](=O)[O-] -> CS(=O)(=O)c1cccc(NC(=O)CBr)c1[N+](=O)[O-] + O | nitration of the aromatic ring with nitric acid | -91.1 |